Calculated conformers (gas phase, atoms numbered as in the SMILES, hydrogens last, ±0.4 kJ/mol):

CO[C@]12NC[C@H]1[C@H](N)C[C@@H]2N(CN)C(=O)Nc1nc[nH]n1:

conformer: shape, energy above the lowest (kJ/mol)
1: C1-O2-C3-N4 54°; C6-C7-N8-H30 -172°; C9-C10-N11-C12 131°; C10-N11-C12-N13 64°; N11-C12-N13-H37 71°; hydrogen bond N16-H···O2 1.84 Å, 0.0
2: C1-O2-C3-N4 52°; C6-C7-N8-H30 61°; C9-C10-N11-C12 -21°; C10-N11-C12-N13 98°; N11-C12-N13-H37 -57°; hydrogen bond N16-H···O2 2.05 Å, 2.4
3: C1-O2-C3-N4 -58°; C6-C7-N8-H30 63°; C9-C10-N11-C12 -56°; C10-N11-C12-N13 120°; N11-C12-N13-H37 -64°; hydrogen bond N16-H···N13 2.07 Å, 5.8
4: C1-O2-C3-N4 58°; C6-C7-N8-H30 64°; C9-C10-N11-C12 -25°; C10-N11-C12-N13 -98°; N11-C12-N13-H37 49°; hydrogen bond N16-H···N4 2.01 Å, 9.0
5: C1-O2-C3-N4 161°; C6-C7-N8-H30 60°; C9-C10-N11-C12 167°; C10-N11-C12-N13 111°; N11-C12-N13-H37 -63°; hydrogen bond N13-H···O2 2.21 Å; hydrogen bond N16-H···N13 2.02 Å, 18.6

CO[C@]12NC[C@H]1[C@@H](N)C[C@H]2N(CN)C(=O)Nc1nc[nH]n1:

1: C1-O2-C3-N4 59°; C6-C7-N8-H30 -171°; C9-C10-N11-C12 29°; C10-N11-C12-N13 102°; N11-C12-N13-H37 -56°; hydrogen bond N16-H···O2 1.91 Å, 0.0
2: C1-O2-C3-N4 58°; C6-C7-N8-H30 -61°; C9-C10-N11-C12 27°; C10-N11-C12-N13 100°; N11-C12-N13-H37 -55°; hydrogen bond N16-H···O2 1.91 Å, 1.1
3: C1-O2-C3-N4 172°; C6-C7-N8-H30 57°; C9-C10-N11-C12 50°; C10-N11-C12-N13 -112°; N11-C12-N13-H37 67°; hydrogen bond N16-H···N13 2.07 Å, 2.3
4: C1-O2-C3-N4 59°; C6-C7-N8-H30 170°; C9-C10-N11-C12 -138°; C10-N11-C12-N13 -103°; N11-C12-N13-H37 -66°; hydrogen bond N16-H···N4 1.90 Å, 3.4
5: C1-O2-C3-N4 50°; C6-C7-N8-H30 -60°; C9-C10-N11-C12 47°; C10-N11-C12-N13 102°; N11-C12-N13-H37 75°; hydrogen bond N16-H···O2 2.03 Å, 7.1

NCc1ccnc(O)n1:

1: H10-N1-C2-C3 -76°; N1-C2-C3-C4 -15°; N6-C7-O8-H16 0°, 0.0
2: H10-N1-C2-C3 -57°; N1-C2-C3-C4 179°; N6-C7-O8-H16 0°, 0.7
3: H10-N1-C2-C3 168°; N1-C2-C3-C4 -15°; N6-C7-O8-H16 180°, 1.1
4: H10-N1-C2-C3 -57°; N1-C2-C3-C4 179°; N6-C7-O8-H16 -180°, 3.0
5: H10-N1-C2-C3 66°; N1-C2-C3-C4 -71°; N6-C7-O8-H16 179°, 12.5

CO/C(CSC)=N\C[S@](C)=O:

1: C1-O2-C3-C4 -12°; O2-C3-C4-S5 -74°; C3-C4-S5-C6 -65°; C3-N7-C8-S9 -85°; N7-C8-S9-C10 -66°, 0.0
2: C1-O2-C3-C4 -30°; O2-C3-C4-S5 81°; C3-C4-S5-C6 60°; C3-N7-C8-S9 -94°; N7-C8-S9-C10 171°, 1.3
3: C1-O2-C3-C4 -37°; O2-C3-C4-S5 -60°; C3-C4-S5-C6 -60°; C3-N7-C8-S9 -88°; N7-C8-S9-C10 170°, 1.4
4: C1-O2-C3-C4 52°; O2-C3-C4-S5 -126°; C3-C4-S5-C6 65°; C3-N7-C8-S9 85°; N7-C8-S9-C10 56°, 2.0
5: C1-O2-C3-C4 9°; O2-C3-C4-S5 75°; C3-C4-S5-C6 65°; C3-N7-C8-S9 118°; N7-C8-S9-C10 -69°, 5.1

Cc1cc(/N=N\c2cc(OC(=O)c3cnccn3)c(C=O)o2)ns1:

1: C3-C4-N5-N6 -128°; N5-N6-C7-C8 -159°; C8-C9-O10-C11 -13°; C9-O10-C11-O12 -1°; O10-C11-C13-C14 -179°, 0.0
2: C3-C4-N5-N6 -84°; N5-N6-C7-C8 -19°; C8-C9-O10-C11 -123°; C9-O10-C11-O12 9°; O10-C11-C13-C14 174°, 3.7
3: C3-C4-N5-N6 -108°; N5-N6-C7-C8 13°; C8-C9-O10-C11 18°; C9-O10-C11-O12 0°; O10-C11-C13-C14 178°, 5.6
4: C3-C4-N5-N6 130°; N5-N6-C7-C8 157°; C8-C9-O10-C11 29°; C9-O10-C11-O12 3°; O10-C11-C13-C14 6°, 6.5

CC(=O)N[C@H]1CSN[C@H](Cl)C[C@H]1N:

1: C1-C2-N4-C5 -177°; C2-N4-C5-C6 76°; C11-C12-N13-H26 53°, 0.0
2: C1-C2-N4-C5 -175°; C2-N4-C5-C6 75°; C11-C12-N13-H26 53°, 0.0
3: C1-C2-N4-C5 169°; C2-N4-C5-C6 70°; C11-C12-N13-H26 -178°, 17.4
4: C1-C2-N4-C5 -175°; C2-N4-C5-C6 128°; C11-C12-N13-H26 61°, 19.9
5: C1-C2-N4-C5 -11°; C2-N4-C5-C6 145°; C11-C12-N13-H26 74°, 21.1